## Calculated acidities (isolated molecules, 298.15 K, ±1.9 kJ/mol)

### CC(=O)C=C(O)CN

ion formed         atom  deprotonation enthalpy (kJ/mol)
CC(=O)C=C([O-])CN  O     1423.7

### CC(=O)C=C(O)F

ion formed        atom  deprotonation enthalpy (kJ/mol)
CC(=O)C=C([O-])F  O     1364.5